Reaction thermochemistry (computed, gas phase, 298.15 K, ±0.5 to 1.1 kcal/mol):

reaction: reaction enthalpy (kcal/mol), Gibbs energy of reaction (kcal/mol)
Fc1cnc(Cl)cc1S + ClCl = Fc1cnc(Cl)c(Cl)c1S + Cl: -26.3, -25.4
Fc1cnc(Cl)cc1S + ClCl = Fc1c(S)cc(Cl)nc1Cl + Cl: -27.8, -27.3
Fc1cncc(F)c1Cl + O[N+](=O)[O-] = O=[N+]([O-])c1ncc(F)c(Cl)c1F + O: -21.0, -20.2
Fc1cncc(F)c1Cl + ClCl = Fc1cnc(Cl)c(F)c1Cl + Cl: -27.5, -27.4
Fc1cncc(N=Nc2nc3nccnc3o2)n1 + O[N+](=O)[O-] = O=[N+]([O-])c1ncc(N=Nc2nc3nccnc3o2)nc1F + O: -19.5, -18.0
Fc1cncc(N=Nc2nc3nccnc3o2)n1 + ClCl = Fc1cncc(N=Nc2nc3nc(Cl)cnc3o2)n1 + Cl: -28.4, -27.7
Fc1cnn[nH]1 + O[N+](=O)[O-] = O=[N+]([O-])c1nn[nH]c1F + O: -20.6, -19.5
Fc1cnn[nH]1 + ClCl = Fc1[nH]nnc1Cl + Cl: -24.1, -23.7